## Isomers (computed, isolated molecules, 298.15 K)

### C12H14F3NO4S (±1.3 kJ/mol)

isomer: relative enthalpy (kJ/mol)
CC(=O)[C@H]1CC[C@@H](O[C@H](Cc2ccns2)OC(F)(F)F)O1: 0
CC(=O)[C@H]1CC[C@H](O[C@@H](Cc2ccns2)OC(F)(F)F)O1: 5
CC(=O)[C@H]1CC[C@@H](O[C@@H](Cc2ccns2)OC(F)(F)F)O1: 9
CC(=O)[C@H]1CC[C@H](O[C@H](Cc2ccns2)OC(F)(F)F)O1: 14

### C12H11NO2 (±1 kJ/mol)

N#CC/C=C/C(=O)COc1ccccc1: 0
N#CC/C=C\C(=O)COc1ccccc1: 6

### C12H24N4OSSi (±1.2 kJ/mol)

C[C@H]1C[C@@H](S)[C@@H](Nc2cnnn2[Si](C)(C)C)CCO1: 0
C[C@H]1C[C@H](S)[C@@H](Nc2cnnn2[Si](C)(C)C)CCO1: 0
C[C@H]1C[C@H](S)[C@H](Nc2cnnn2[Si](C)(C)C)CCO1: 1
C[C@H]1C[C@@H](S)[C@H](Nc2cnnn2[Si](C)(C)C)CCO1: 4

### C10H5FN2 (±2 kJ/mol)

N#Cc1ccc2ccc(F)nc2c1: 0
N#Cc1ccc2ccc(F)cc2n1: 32

### C10H11F2NO3 (±1.1 kJ/mol)

O/N=C/[C@H](O)Cc1cccc(C(O)(F)F)c1: 0
O/N=C\[C@H](O)Cc1cccc(C(O)(F)F)c1: 3

### C11H23BN2O3 (±1.1 kJ/mol)

CN(C)[C@H]1C[C@H]2CNCOC[C@@H]2[C@H](B(O)O)C1: 0
CN(C)[C@H]1C[C@H]2CNCOC[C@@H]2[C@@H](B(O)O)C1: 15
CN(C)[C@H]1C[C@H]2CNCOC[C@H]2[C@H](B(O)O)C1: 28
CN(C)[C@H]1C[C@@H]2CNCOC[C@H]2[C@H](B(O)O)C1: 45

### C13H17NSi (±1 kJ/mol)

C[Si](C)(C)C/C=C/c1ccc(C#N)cc1: 0
C[Si](C)(C)C/C=C\c1ccc(C#N)cc1: 8

### C4H12N2O2SSi (±0.8 kJ/mol)

C[S@](=O)CNC(=O)[C@@H](N)[SiH3]: 0
C[S@](=O)CNC(=O)[C@H](N)[SiH3]: 1